Calculated conformers (gas phase, atoms numbered as in the SMILES, hydrogens last, from a machine-learned potential, ±0.4 kJ/mol):

**Fc1ccc(C/C=C/C(F)F)cc1**

| conformer | shape | ΔE (kJ/mol) |
| --- | --- | --- |
| 1 | C4-C5-C6-C7 -89°; C5-C6-C7-C8 0°; C7-C8-C9-F10 -121° | 0.00 |
| 2 | C4-C5-C6-C7 -122°; C5-C6-C7-C8 -118°; C7-C8-C9-F10 121° | 0.81 |
| 3 | C4-C5-C6-C7 91°; C5-C6-C7-C8 1°; C7-C8-C9-F10 -124° | 2.34 |
| 4 | C4-C5-C6-C7 53°; C5-C6-C7-C8 -120°; C7-C8-C9-F10 -7° | 4.14 |

**C=Cc1ccc(SC)nn1**

| conformer | shape | ΔE (kJ/mol) |
| --- | --- | --- |
| 1 | C1-C2-C3-C4 1°; C5-C6-S7-C8 -179° | 0.00 |
| 2 | C1-C2-C3-C4 180°; C5-C6-S7-C8 -180° | 1.86 |

18
C=Cc1ccc(SC)nn1 conformer 1, 0.00 kJ/mol
C 3.037 1.651 1.470
C 2.531 0.987 0.428
C 1.150 0.513 0.302
C 0.161 0.720 1.283
C -1.089 0.225 1.047
C -1.290 -0.461 -0.166
S -2.881 -1.113 -0.490
C -2.612 -1.876 -2.095
N -0.332 -0.630 -1.065
N 0.891 -0.141 -0.829
H 2.448 1.906 2.340
H 4.071 1.959 1.474
H 3.154 0.748 -0.425
H 0.386 1.256 2.193
H -1.900 0.346 1.752
H -2.321 -1.129 -2.826
H -3.563 -2.325 -2.368
H -1.840 -2.636 -2.026

18
C=Cc1ccc(SC)nn1 conformer 2, 1.86 kJ/mol
C 3.315 0.622 1.196
C 2.783 -0.215 0.302
C 1.352 -0.284 -0.022
C 0.883 -1.199 -0.980
C -0.458 -1.224 -1.248
C -1.266 -0.324 -0.534
S -2.988 -0.326 -0.848
C -3.541 0.967 0.270
N -0.780 0.525 0.366
N 0.530 0.544 0.620
H 2.691 1.315 1.741
H 4.377 0.620 1.387
H 3.419 -0.906 -0.238
H 1.573 -1.860 -1.485
H -0.892 -1.900 -1.972
H -3.311 0.705 1.297
H -4.617 1.031 0.127
H -3.070 1.911 0.020

**C1C[C@H]2[C@H]3SCSC[C@H]3C[C@@H]2NCO1**

| conformer | shape | ΔE (kJ/mol) |
| --- | --- | --- |
| 1 | differs in other angles | 0.00 |
| 2 | differs in other angles | 12.87 |
| 3 | differs in other angles | 18.29 |
| 4 | C3 on C4 axial; C10 on C9 equatorial | 20.90 |

**C1C[C@H]2[C@H]3SCSC[C@@H]3C[C@H]2NCO1**

| conformer | shape | ΔE (kJ/mol) |
| --- | --- | --- |
| 1 | C3 on C4 equatorial; C10 on C9 equatorial | 0.00 |
| 2 | differs in other angles | 17.97 |
| 3 | differs in other angles | 21.21 |
| 4 | differs in other angles | 27.33 |
| 5 | differs in other angles | 31.27 |

**C1C[C@H]2[C@H]3SCSC[C@@H]3C[C@@H]2NCO1**

| conformer | shape | ΔE (kJ/mol) |
| --- | --- | --- |
| 1 | C3 on C4 equatorial; C10 on C9 equatorial | 0.00 |
| 2 | differs in other angles | 29.03 |

**C1C[C@H]2[C@@H]3SCSC[C@H]3C[C@H]2NCO1**

| conformer | shape | ΔE (kJ/mol) |
| --- | --- | --- |
| 1 | C3 on C4 equatorial; C10 on C9 equatorial | 0.00 |
| 2 | C3 on C4 equatorial; C10 on C9 equatorial | 20.15 |
| 3 | differs in other angles | 20.56 |
| 4 | differs in other angles | 25.88 |
| 5 | differs in other angles | 32.25 |